## Computed electron affinities of radicals (isolated molecules, 298.15 K, ±2 kJ/mol)

{"radical": "COC(=O)C1C[N]NC1OCC(=O)c1cccnc1", "anion": "COC(=O)C1C[N-]NC1OCC(=O)c1cccnc1", "electron_affinity_kj_per_mol": 100}
{"radical": "COC(=O)C1C[N]CC(C)C1", "anion": "COC(=O)C1C[N-]CC(C)C1", "electron_affinity_kj_per_mol": 108}
{"radical": "COC(=O)C1C[N]CCC2CCCC21", "anion": "COC(=O)C1C[N-]CCC2CCCC21", "electron_affinity_kj_per_mol": 111}
{"radical": "COC(=O)C1C[N]CC1C=NO", "anion": "COC(=O)C1C[N-]CC1C=NO", "electron_affinity_kj_per_mol": 124}
{"radical": "COC(=O)[C]1CNCCC2CCCC12", "anion": "COC(=O)[C-]1CNCCC2CCCC12", "electron_affinity_kj_per_mol": 150}
{"radical": "COC(=O)[C]1CNCC(C)C1", "anion": "COC(=O)[C-]1CNCC(C)C1", "electron_affinity_kj_per_mol": 160}
{"radical": "COC(=O)C1CNCC1C=N[O]", "anion": "COC(=O)C1CNCC1C=N[O-]", "electron_affinity_kj_per_mol": 182}
{"radical": "COC(=O)[C]1CNCC1C=NO", "anion": "COC(=O)[C-]1CNCC1C=NO", "electron_affinity_kj_per_mol": 183}
{"radical": "COC(=O)[C]1CNNC1OCC(=O)c1cccnc1", "anion": "COC(=O)[C-]1CNNC1OCC(=O)c1cccnc1", "electron_affinity_kj_per_mol": 225}
{"radical": "COC(=O)C1CNNC1O[CH]C(=O)c1cccnc1", "anion": "COC(=O)C1CNNC1O[CH-]C(=O)c1cccnc1", "electron_affinity_kj_per_mol": 232}